Conformers of NC(=O)C(F)(F)c1nc(OC(F)F)ns1, calculated (gas phase, atoms numbered as in the SMILES, hydrogens last, machine-learned potential, ±0.4 kJ/mol):

conformer,shape,ΔE (kJ/mol)
1,H16-N1-C2-O3 -177°; N1-C2-C4-F5 124°; C2-C4-C7-N8 64°; N8-C9-O10-C11 -180°; C9-O10-C11-F12 162°,0.00
2,H16-N1-C2-O3 -178°; N1-C2-C4-F5 128°; C2-C4-C7-N8 67°; N8-C9-O10-C11 -180°; C9-O10-C11-F12 81°,0.51
3,H16-N1-C2-O3 0°; N1-C2-C4-F5 1°; C2-C4-C7-N8 -60°; N8-C9-O10-C11 -4°; C9-O10-C11-F12 167°,4.20
4,H16-N1-C2-O3 -4°; N1-C2-C4-F5 128°; C2-C4-C7-N8 66°; N8-C9-O10-C11 6°; C9-O10-C11-F12 -63°,11.46